Computed enthalpies of homolysis (gas phase, 298.15 K, some bonds left out, from a machine-learned potential, ±0.02 eV):

N#Cc1cc2cccc(CN)c2[nH]1:

bond: radicals formed, enthalpy of homolysis (eV)
C-C: [C]#N + NCc1cccc2c[c][nH]c12, 6.069
C-H: N#Cc1[c]c2cccc(CN)c2[nH]1 + [H] (hydrogen atom), 5.234
C-H: N#Cc1cc2[c]ccc(CN)c2[nH]1 + [H] (hydrogen atom), 4.928
C-H: N#Cc1cc2c[c]cc(CN)c2[nH]1 + [H] (hydrogen atom), 4.911
C-H: N#Cc1cc2cc[c]c(CN)c2[nH]1 + [H] (hydrogen atom), 4.903
N-H: N#Cc1cc2cccc(C[NH])c2[nH]1 + [H] (hydrogen atom), 4.373
C-C: N#Cc1cc2ccc[c]c2[nH]1 + [CH2]N, 4.373
N-H: N#CC1=Cc2cccc(CN)c2[N]1 + [H] (hydrogen atom), 4.171
C-H: N#Cc1cc2cccc([CH]N)c2[nH]1 + [H] (hydrogen atom), 3.630
C-N: [CH2]c1cccc2cc(C#N)[nH]c12 + [NH2] (amino radical), 3.294

Cc1cccc(C(F)F)c1:

C-H: Cc1cc[c]c(C(F)F)c1 + [H] (hydrogen atom), 4.917
C-H: Cc1[c]c(C(F)F)ccc1 + [H] (hydrogen atom), 4.899
C-H: Cc1[c]ccc(C(F)F)c1 + [H] (hydrogen atom), 4.894
C-H: Cc1c[c]cc(C(F)F)c1 + [H] (hydrogen atom), 4.894
C-F: Cc1cccc([CH]F)c1 + [F] (fluorine atom), 4.673
C-C: Cc1c[c]ccc1 + F[CH]F, 4.587
C-C: [CH3] (methyl radical) + FC(F)c1c[c]ccc1, 4.495
C-H: Cc1cccc([C](F)F)c1 + [H] (hydrogen atom), 4.063
C-H: [CH2]c1cccc(C(F)F)c1 + [H] (hydrogen atom), 3.894

C=CCOC(=O)NCc1ccccc1:

C-H: C=CCOC(=O)NCc1cc[c]cc1 + [H] (hydrogen atom), 4.891
C-H: C=CCOC(=O)NCc1c[c]ccc1 + [H] (hydrogen atom), 4.881
C-H: C=CCOC(=O)NCc1[c]cccc1 + [H] (hydrogen atom), 4.877
C-H: [CH]=CCOC(=O)NCc1ccccc1 + [H] (hydrogen atom), 4.829
C-H: C=[C]COC(=O)NCc1ccccc1 + [H] (hydrogen atom), 4.733
N-H: C=CCOC(=O)[N]Cc1ccccc1 + [H] (hydrogen atom), 4.644
C-N: C=CCO[C]=O + [NH]Cc1ccccc1, 4.435
C-O: C=CC[O] + O=[C]NCc1ccccc1, 4.327
C-C: [CH]=C (vinyl radical) + [CH2]OC(=O)NCc1ccccc1, 4.316
C-C: [CH2]NC(=O)OCC=C + [c]1ccccc1 (phenyl radical), 4.198
C-N: C=CCOC([NH])=O + [CH2]c1ccccc1 (benzyl radical), 3.653
C-H: C=C[CH]OC(=O)NCc1ccccc1 + [H] (hydrogen atom), 3.601
C-H: C=CCOC(=O)N[CH]c1ccccc1 + [H] (hydrogen atom), 3.597
C-O: [CH2]C=C (allyl radical) + [O]C(=O)NCc1ccccc1, 3.219

CSC=CCOC(C)=O:

C-H: CSC=[C]COC(C)=O + [H] (hydrogen atom), 4.783
C-H: CS[C]=CCOC(C)=O + [H] (hydrogen atom), 4.505
C-C: [CH]=CSC + [CH2]OC(C)=O, 4.359
C-O: CSC=CC[O] + C[C]=O (acetyl radical), 4.335
C-H: [CH2]C(=O)OCC=CSC + [H] (hydrogen atom), 4.273
C-H: [CH2]SC=CCOC(C)=O + [H] (hydrogen atom), 4.080
C-C: CSC=CCO[C]=O + [CH3] (methyl radical), 4.062
C-S: C[S] + [CH]=CCOC(C)=O, 3.711
C-H: CSC=C[CH]OC(C)=O + [H] (hydrogen atom), 3.513
C-O: [CH2]C=CSC + CC([O])=O, 3.060
C-S: [CH3] (methyl radical) + CC(=O)OCC=C[S], 2.931

O=Cc1ccc(C=O)[nH]1:

C-H: O=Cc1[c]cc(C=O)[nH]1 + [H] (hydrogen atom), 5.201
C-C: [CH]=O (formyl radical) + O=Cc1cc[c][nH]1, 4.659
N-H: O=CC1=CC=C(C=O)[N]1 + [H] (hydrogen atom), 4.382
C-H: O=[C]c1ccc(C=O)[nH]1 + [H] (hydrogen atom), 4.003

OCCc1nccnc1C(S)=CC1CCCCC1(Cl)B(O)O:

B-O: O[B]C1(Cl)CCCCC1C=C(S)c1nccnc1CCO + [OH] (hydroxyl radical), 6.616
O-H: [O]B(O)C1(Cl)CCCCC1C=C(S)c1nccnc1CCO + [H] (hydrogen atom), 5.120
C-C: OCCc1[c]nccn1 + OB(O)C1(Cl)CCCCC1C=[C]S, 4.778
C-H: OCCc1nccnc1C(S)=[C]C1CCCCC1(Cl)B(O)O + [H] (hydrogen atom), 4.750
C-H: OCCc1nc[c]nc1C(S)=CC1CCCCC1(Cl)B(O)O + [H] (hydrogen atom), 4.687
C-H: OCCc1n[c]cnc1C(S)=CC1CCCCC1(Cl)B(O)O + [H] (hydrogen atom), 4.686
O-H: [O]CCc1nccnc1C(S)=CC1CCCCC1(Cl)B(O)O + [H] (hydrogen atom), 4.663
C-B: OCCc1nccnc1C(S)=CC1CCCC[C]1Cl + O[B]O, 4.609
C-C: [CH]=C(S)c1nccnc1CCO + OB(O)C1(Cl)[CH]CCCC1, 4.546
C-C: [CH2]CO + OB(O)C1(Cl)CCCCC1C=C(S)c1[c]nccn1, 4.535
C-O: [OH] (hydroxyl radical) + [CH2]Cc1nccnc1C(S)=CC1CCCCC1(Cl)B(O)O, 4.338
C-H: OCCc1nccnc1C(S)=CC1[CH]CCCC1(Cl)B(O)O + [H] (hydrogen atom), 4.335
C-H: OCCc1nccnc1C(S)=CC1CC[CH]CC1(Cl)B(O)O + [H] (hydrogen atom), 4.313
C-H: OCCc1nccnc1C(S)=CC1C[CH]CCC1(Cl)B(O)O + [H] (hydrogen atom), 4.291
C-H: OCCc1nccnc1C(S)=CC1CCC[CH]C1(Cl)B(O)O + [H] (hydrogen atom), 4.259
C-H: O[CH]Cc1nccnc1C(S)=CC1CCCCC1(Cl)B(O)O + [H] (hydrogen atom), 4.236
C-H: OC[CH]c1nccnc1C(S)=CC1CCCCC1(Cl)B(O)O + [H] (hydrogen atom), 3.882
C-Cl: OCCc1nccnc1C(S)=CC1CCCC[C]1B(O)O + [Cl] (chlorine atom), 3.704
C-C: [CH2]O + [CH2]c1nccnc1C(S)=CC1CCCCC1(Cl)B(O)O, 3.646
S-H: OCCc1nccnc1C([S])=CC1CCCCC1(Cl)B(O)O + [H] (hydrogen atom), 3.453
C-S: OCCc1nccnc1[C]=CC1CCCCC1(Cl)B(O)O + [SH] (sulfanyl radical), 3.428